Proton affinities of C=C(OCC1(OCC)CCOOC([Si](C)(C)C)C1)c1nnsn1 (calculated, gas phase, 298.15 K, from a machine-learned potential, ±0.8 kcal/mol):

ion formed: atom | proton affinity (kcal/mol)
C=C(OCC1([OH+]CC)CCOOC([Si](C)(C)C)C1)c1nnsn1: O | 218.7
C=C(OCC1(OCC)CCOOC([Si](C)(C)C)C1)c1nsn[nH+]1: N | 216.6
C=C(OCC1(OCC)CCOOC([Si](C)(C)C)C1)c1nns[nH+]1: N | 211.4
C=C(OCC1(OCC)CCO[OH+]C([Si](C)(C)C)C1)c1nnsn1: O | 199.4
C=C(OCC1(OCC)CCOOC([Si](C)(C)C)C1)c1n[nH+]sn1: N | 196.5